## Computed electron affinities of radicals (gas phase, 298.15 K, ±0.5 kcal/mol)

radical	anion	electron affinity (kcal/mol)
C=C(C)[CH]C(=O)OC(C)Cc1ccccc1	C=C(C)[CH-]C(=O)OC(C)Cc1ccccc1	41.4
[CH2]S(=O)Cc1cccs1	[CH2-]S(=O)Cc1cccs1	45.0
CS(=O)[CH]c1cccs1	CS(=O)[CH-]c1cccs1	41.4
C[N]C(=O)C(N)OC(F)(F)F	C[N-]C(=O)C(N)OC(F)(F)F	73.6
CNC(=O)[C](N)OC(F)(F)F	CNC(=O)[C-](N)OC(F)(F)F	33.6
CSN1CC(C)[CH]C1=O	CSN1CC(C)[CH-]C1=O	41.5